One bond to hydrogen stretched or pressed: calculated positions (Å) and forces (meV/Å, ±9); atoms in the order of the SMILES, hydrogens last

molecule                 bond    relaxed length (Å)  length (Å)  force on H, away from its neighbour (meV/Å)  energy above the relaxed shape (meV)
Cl[C@H](CCBr)[C@H]1CO1   C7–H15  1.081               1.297       -4078                                        539
Fc1ccc(-c2nccc(F)n2)cc1  C9–H18  1.077               1.400       -4927                                        1070

Cl[C@H](CCBr)[C@H]1CO1

atom x y z Fx Fy Fz
Cl1 -0.849 -1.077 -1.946 0 -3 -7
C2 0.020 -0.333 -0.563 5 10 23
C3 -0.969 0.068 0.516 18 -6 30
C4 -1.706 -1.093 1.144 -11 4 16
Br5 -0.487 -2.269 2.107 -5 -2 -1
C6 0.808 0.841 -1.055 -74 149 23
C7 2.083 1.167 -0.416 1128 3476 -300
O8 2.036 0.543 -1.701 131 93 190
H9 0.706 -1.096 -0.200 0 -11 3
H10 -1.709 0.748 0.087 -1 13 -11
H11 -0.424 0.614 1.290 -11 -9 -18
H12 -2.196 -1.716 0.403 2 5 -3
H13 -2.425 -0.755 1.882 7 -7 -14
H14 0.234 1.634 -1.521 -1 -9 4
H15 2.503 2.394 -0.414 -1315 -3860 50
H16 2.445 0.534 0.386 126 155 14

Fc1ccc(-c2nccc(F)n2)cc1

atom x y z Fx Fy Fz
F1 3.896 2.602 -0.135 -31 -15 -3
C2 2.776 1.863 -0.097 28 24 8
C3 2.567 0.920 -1.087 -6 -15 -7
C4 1.409 0.157 -1.041 4 13 19
C5 0.479 0.341 -0.015 26 -6 -24
C6 -0.747 -0.478 0.038 24 12 12
N7 -1.597 -0.261 1.042 20 -29 -61
C8 -2.695 -1.021 1.073 -276 -110 127
C9 -2.965 -1.993 0.128 -3605 -2461 155
C10 -2.001 -2.110 -0.862 -239 -313 -155
F11 -2.174 -3.015 -1.818 45 33 -1
N12 -0.915 -1.393 -0.934 -33 41 69
C13 0.721 1.304 0.968 19 21 -7
C14 1.875 2.073 0.932 -7 -17 -10
H15 3.300 0.793 -1.870 -3 -1 -2
H16 1.218 -0.589 -1.797 -6 -4 -4
H17 -3.379 -0.841 1.891 10 1 -11
H18 -4.110 -2.799 0.155 4039 2819 -125
H19 -0.002 1.440 1.756 -10 1 14
H20 2.082 2.822 1.681 0 6 8